Computed isomers (gas phase, 298.15 K)

C9H7FO (±0.9 kJ/mol)

| isomer | enthalpy above the lowest of these (kJ/mol) |
| --- | --- |
| O=C/C=C\c1ccc(F)cc1 | 24 |
| O=C/C=C/c1ccc(F)cc1 | 0 |

C11H15NO (±1 kJ/mol)

| isomer | enthalpy above the lowest of these (kJ/mol) |
| --- | --- |
| CN(C)c1cccc(/C=C\CO)c1 | 7 |
| CN(C)c1cccc(/C=C/CO)c1 | 0 |

C11H15NO2 (±1 kJ/mol)

| isomer | enthalpy above the lowest of these (kJ/mol) |
| --- | --- |
| O=C1NC(=O)[C@H](C2CC2)[C@@H]1C1CCC1 | 5 |
| O=C1NC(=O)[C@H](C2CC2)[C@H]1C1CCC1 | 0 |

C4H8N2O (±0.7 kJ/mol)

| isomer | enthalpy above the lowest of these (kJ/mol) |
| --- | --- |
| C[C@H]1NC(=O)[C@H]1N | 1 |
| C[C@H]1NC(=O)[C@@H]1N | 0 |

C7H12N2O4 (±2 kJ/mol)

| isomer | enthalpy above the lowest of these (kJ/mol) |
| --- | --- |
| CC(=O)ON1CCC([N+](=O)[O-])CC1 | 478 |
| COC(=O)[C@H]1CCC[C@H]1N[N+](=O)[O-] | 404 |
| CC(=O)OC1CCN([N+](=O)[O-])CC1 | 386 |
| CC(=O)NC[C@H](CCC=O)[N+](=O)[O-] | 344 |
| CN(C)CC(=O)OC(=O)CC(N)=O | 75 |
| CC(=O)OCNC(=O)[C@H](N)C(C)=O | 54 |
| COC(=O)N1CCN(C(=O)O)CC1 | 27 |
| CC(=O)NCOC(=O)CNC(C)=O | 0 |

C7H13NO2 (±0.8 kJ/mol)

| isomer | enthalpy above the lowest of these (kJ/mol) |
| --- | --- |
| CCC/N=C(/CC=O)OC | 17 |
| CCC/N=C(\CC=O)OC | 0 |

C12H14N2OS (±3 kJ/mol)

| isomer | enthalpy above the lowest of these (kJ/mol) |
| --- | --- |
| OCN1CSC[C@H](C#Cc2cccnc2)C1 | 220 |
| c1ccc(/N=N/[C@H]2CO[C@@H]3SCC[C@H]23)cc1 | 163 |
| C=C[C@H]1COC[C@@H](C#N)[C@@H]1Cc1ccsn1 | 130 |
| CO/C(CSC)=N/Cc1ccc(C#N)cc1 | 104 |
| c1cc2cc(CCN3CCOC3)cnc2s1 | 102 |
| O=C(Nc1ccccc1)N1CS[C@H]2CC[C@H]21 | 46 |
| COc1ccccc1CCCc1ncsn1 | 46 |
| Cc1cccc([C@H](O)Nc2scnc2C)c1 | 29 |
| CSCN(C)C(=O)Cc1ccc(C#N)cc1 | 25 |
| Nc1ccc([C@](N)(O)Cc2cccs2)cc1 | 0 |

C13H14F2N4O (±4 kJ/mol)

| isomer | enthalpy above the lowest of these (kJ/mol) |
| --- | --- |
| CCO[C@H](Cc1ccnnc1)c1nccnc1C(F)F | 244 |
| CC(=O)Nc1ccc([C@H](C)C(F)(F)c2nnc[nH]2)cc1 | 27 |
| C[C@H](c1ccccc1N)N(C(=O)c1ncc[nH]1)C(F)F | 0 |